# Geometry (calculated, isolated molecules, Å, at the energy minimum)

26
C10H12O3S
C 0.370 -0.472 -1.270
H 1.941 -1.805 1.399
C 2.529 -0.902 1.324
H -2.172 1.035 -1.957
C -2.439 1.255 1.435
H -3.425 1.610 1.201
S -1.124 -1.075 -1.979
O -1.989 -1.575 -0.953
C 1.943 0.218 0.493
C 0.565 0.052 -0.046
H 1.215 -0.701 -1.904
H 4.060 -0.072 -0.056
C -1.894 0.326 -2.729
H 3.086 -0.634 2.208
H -2.772 -0.063 -3.241
C -0.473 0.489 0.871
H 2.937 -1.284 -0.816
H -1.201 0.759 -3.446
O -0.699 -1.942 -3.041
C -0.478 0.583 2.233
C 3.106 -0.574 -0.021
H -2.144 1.257 3.588
H 0.332 0.310 2.885
H 2.159 1.216 0.850
C -1.767 1.071 2.599
O -1.667 0.916 0.375

Structure: CS(=O)(=O)/C=C(\c1ccco1)C1CC1